Enthalpies of isomers of C5H3Br2ClF3N4O3P, computed (isolated molecules, 298.15 K, ±0.013 eV)

isomer	ΔH relative to the lowest isomer listed (eV)
O=[N+]([O-])c1nc(OC(F)(F)F)n([P@@](CBr)[C@@H](Cl)Br)n1	0.000
O=[N+]([O-])c1nc(OC(F)(F)F)n([P@@](CBr)[C@H](Cl)Br)n1	0.000